One bond to hydrogen stretched or pressed, calculated positions (Å) and forces (eV/Å, ±0.009). Atoms in the order of the SMILES, hydrogens last

molecule               bond    relaxed length (Å)  length (Å)  force on H, away from its neighbour (eV/Å)  energy above the relaxed shape (eV)
CN(C)[C@H](NCF)C(=O)O  C4–H17  1.096               1.315       -3.766                                      0.510

CN(C)[C@H](NCF)C(=O)O:

Positions:
C1 0.158 -0.314 1.911
N2 0.123 0.679 0.840
C3 -1.175 1.336 0.801
C4 0.498 0.111 -0.451
N5 -0.203 -1.086 -0.856
C6 -1.193 -0.926 -1.847
F7 -0.676 -0.433 -3.056
C8 2.007 -0.166 -0.421
O9 2.522 -1.094 -0.979
O10 2.694 0.744 0.269
H11 1.134 -0.798 1.940
H12 -0.607 -1.084 1.780
H13 -0.001 0.191 2.860
H14 -1.192 2.070 -0.004
H15 -1.341 1.852 1.745
H16 -1.997 0.625 0.654
H17 0.330 1.066 -1.339
H18 0.467 -1.803 -1.109
H19 -1.650 -1.886 -2.072
H20 -1.945 -0.206 -1.534
H21 2.016 1.282 0.720

Forces:
C1 0.037 -0.067 -0.031
N2 -0.063 0.151 -0.296
C3 -0.020 0.031 0.053
C4 -0.446 2.202 -2.086
N5 0.106 0.259 -0.039
C6 -0.100 0.010 -0.064
F7 -0.008 -0.042 0.029
C8 -0.063 0.179 -0.137
O9 -0.014 -0.035 0.002
O10 -0.004 -0.034 0.033
H11 -0.010 0.005 0.000
H12 -0.001 -0.003 -0.003
H13 -0.005 0.022 0.007
H14 0.010 -0.016 0.005
H15 -0.001 -0.007 0.001
H16 -0.003 -0.006 0.000
H17 0.550 -2.720 2.547
H18 0.014 0.057 -0.015
H19 0.010 0.002 0.002
H20 0.012 -0.007 0.006
H21 0.000 0.019 -0.012